# Isomers, computed (isolated molecules, 298.15 K)

## C4H12BNO4 (±0.02 eV)

isomer: enthalpy above the lowest of these (eV)
N[C@](O)(CCCO)B(O)O: 0.000
COC(N)(CB(O)O)OC: 0.133
CO[C@](O)(CCN)B(O)O: 0.187

## C14H17N3O5 (±0.014 eV)

O=Cc1c(OC[C@H]2NC[C@@H]3COCC[C@@H]32)ncnc1C(=O)O: 0.000
O=Cc1c(OC[C@H]2NC[C@H]3COCC[C@H]32)ncnc1C(=O)O: 0.056
O=Cc1c(OC[C@H]2NC[C@@H]3COCC[C@H]32)ncnc1C(=O)O: 0.071
O=Cc1c(OC[C@H]2NC[C@H]3COCC[C@@H]32)ncnc1C(=O)O: 0.145

## C7H5Cl2NO2 (±0.01 eV)

CC(=O)/C=C/c1onc(Cl)c1Cl: 0.000
CC(=O)/C=C\c1onc(Cl)c1Cl: 0.248

## C8H14N2O (±0.009 eV)

C=CC[C@H]1C(=O)N[C@@H]1N(C)C: 0.000
C=CC[C@H]1C(=O)N[C@H]1N(C)C: 0.102

## C12H22N2O5S2 (±0.013 eV)

CCOC(=O)[C@]1(NO)SC[C@](N)(CO)[C@H]2CCOC[C@@H]2S1: 0.000
CCOC(=O)[C@]1(NO)SC[C@](N)(CO)[C@@H]2CCOC[C@H]2S1: 0.035
CCOC(=O)[C@]1(NO)SC[C@@](N)(CO)[C@H]2CCOC[C@H]2S1: 0.151
CCOC(=O)[C@]1(NO)SC[C@](N)(CO)[C@H]2CCOC[C@H]2S1: 0.279

## C7H12O3 (±0.009 eV)

COC(=O)[C@H]1CC[C@@H]1CO: 0.000
COC(=O)[C@H]1CC[C@H]1CO: 0.009